Electron affinities of radicals (computed, isolated molecules, 298.15 K, from a machine-learned potential, ±0.5 kcal/mol)

radical,anion,electron affinity (kcal/mol)
C=CC[C](N)C#N,C=CC[C-](N)C#N,24.4
C=CCC([NH])C#N,C=CCC([NH-])C#N,40.8
C[CH]C(=O)C(=O)SC,C[CH-]C(=O)C(=O)SC,54.1
[CH2]S(=O)(=O)NC[N+](=O)[O-],[CH2-]S(=O)(=O)NC[N+](=O)[O-],61.3
CS(=O)(=O)[C]1COC([N+](=O)[O-])C1,CS(=O)(=O)[C-]1COC([N+](=O)[O-])C1,61.5
[CH2]S(=O)(=O)C1COC([N+](=O)[O-])C1,[CH2-]S(=O)(=O)C1COC([N+](=O)[O-])C1,64.9
[NH]C(=O)c1cccc(F)c1,[NH-]C(=O)c1cccc(F)c1,74.2
CS(=O)(=O)[N]C[N+](=O)[O-],CS(=O)(=O)[N-]C[N+](=O)[O-],90.0